Conformers, computed (gas phase, atoms numbered as in the SMILES, hydrogens last, ±0.4 kJ/mol)

c1nnc(C[C@@]23CCCCCC[C@H]2COO3)[nH]1

{"conformer": "1", "shape": "N3-C4-C5-C6 -123°; C4-C5-C6-C7 54°", "energy_above_the_lowest_kj_per_mol": 0.0}
{"conformer": "2", "shape": "N3-C4-C5-C6 -124°; C4-C5-C6-C7 52°; hydrogen bond N17-H···O16 2.29 Å", "energy_above_the_lowest_kj_per_mol": 0.2}
{"conformer": "3", "shape": "N3-C4-C5-C6 119°; C4-C5-C6-C7 169°", "energy_above_the_lowest_kj_per_mol": 4.7}
{"conformer": "4", "shape": "N3-C4-C5-C6 121°; C4-C5-C6-C7 168°; hydrogen bond N17-H···O16 2.26 Å", "energy_above_the_lowest_kj_per_mol": 6.5}

c1nnc(CC[C@@]23CCC[C@@H]2OCO3)s1

{"conformer": "1", "shape": "N3-C4-C5-C6 61°; C4-C5-C6-C7 178°; C5-C6-C7-C8 57°", "energy_above_the_lowest_kj_per_mol": 0.0}
{"conformer": "2", "shape": "N3-C4-C5-C6 38°; C4-C5-C6-C7 75°; C5-C6-C7-C8 172°", "energy_above_the_lowest_kj_per_mol": 4.3}
{"conformer": "3", "shape": "N3-C4-C5-C6 104°; C4-C5-C6-C7 -170°; C5-C6-C7-C8 -62°", "energy_above_the_lowest_kj_per_mol": 5.8}
{"conformer": "4", "shape": "N3-C4-C5-C6 126°; C4-C5-C6-C7 -73°; C5-C6-C7-C8 177°", "energy_above_the_lowest_kj_per_mol": 6.3}
{"conformer": "5", "shape": "N3-C4-C5-C6 -55°; C4-C5-C6-C7 -81°; C5-C6-C7-C8 176°", "energy_above_the_lowest_kj_per_mol": 7.9}